## Electron affinities of radicals (calculated, gas phase, 298.15 K, machine-learned potential, ±2 kJ/mol)

radical: anion | electron affinity (kJ/mol)
[NH]CCC(=O)OCF: [NH-]CCC(=O)OCF | 116
CCCC=Cc1cccc([NH])c1: CCCC=Cc1cccc([NH-])c1 | 165
CN(C)C1C[C](C=O)CO1: CN(C)C1C[C-](C=O)CO1 | 191
CC(C)(C)CCC[S]: CC(C)(C)CCC[S-] | 198
[CH2]C(=O)OC1CCN(C)C(=O)C1: [CH2-]C(=O)OC1CCN(C)C(=O)C1 | 203
NC[CH]C(=O)OCF: NC[CH-]C(=O)OCF | 210
[CH2]C(=O)Nc1cc(Cl)cc(C(C)=O)c1: [CH2-]C(=O)Nc1cc(Cl)cc(C(C)=O)c1 | 228
[CH2]C(=O)c1cc(Cl)cc(NC(C)=O)c1: [CH2-]C(=O)c1cc(Cl)cc(NC(C)=O)c1 | 232
NC(=O)c1cccc(C=CC[O])c1: NC(=O)c1cccc(C=CC[O-])c1 | 272
[C]#CC1COC(SC)C1: [C-]#CC1COC(SC)C1 | 306
[NH]C(=O)c1cccc(C=CCO)c1: [NH-]C(=O)c1cccc(C=CCO)c1 | 309
CC(=O)[N]c1cc(Cl)cc(C(C)=O)c1: CC(=O)[N-]c1cc(Cl)cc(C(C)=O)c1 | 311